Enthalpies of isomers of C18H22N4OS (calculated, isolated molecules, 298.15 K, ±4 kJ/mol):

isomer: relative enthalpy (kJ/mol)
O=C(C/C=N/C1CCCSCCC1)Nc1cnnc2ccccc12: 189.3
N[C@H]1CCC[C@@H](Nc2ccccc2NC(=O)Nc2ccccc2)S1: 0.0
NC(=O)C1(/C=N/[C@H]2[C@H]3CC[C@@H](C#Cc4ncns4)[C@H]32)CCCCC1: 277.8
Cc1ncc(C(=O)c2c[nH]c(C[C@H]3CC[C@H]4CCCS[C@@H]43)n2)cn1: 36.5
Cc1cccc(C#C[C@H]2COCc3snnc3CC2(CN)CN)c1: 371.8
Sc1cncnc1C#C/C=N/[C@]12CCC[C@@H]1[C@H]1CCN[C@H]1OCC2: 364.5